Conformers (computed, isolated molecules, atoms numbered as in the SMILES, hydrogens last, machine-learned potential, ±0.004 eV)

COC(=O)[C@@H]1C[C@@H](Br)CC[C@@H]1S

conformer: shape | ΔE (eV)
1: C1-O2-C3-O4 1°; O2-C3-C5-C6 -33°; C10-C11-S12-H25 165°; C3 on C5 equatorial; Br8 on C7 axial; S12 on C11 axial | 0.000
2: C1-O2-C3-O4 -1°; O2-C3-C5-C6 -85°; C10-C11-S12-H25 -56°; C3 on C5 axial; Br8 on C7 equatorial; S12 on C11 equatorial | 0.024
3: C1-O2-C3-O4 3°; O2-C3-C5-C6 -179°; C10-C11-S12-H25 -65°; C3 on C5 equatorial; Br8 on C7 axial; S12 on C11 axial | 0.024
4: C1-O2-C3-O4 3°; O2-C3-C5-C6 -123°; C10-C11-S12-H25 180°; C3 on C5 axial; Br8 on C7 equatorial; S12 on C11 equatorial | 0.057
5: C1-O2-C3-O4 -2°; O2-C3-C5-C6 -1°; C10-C11-S12-H25 -56°; C3 on C5 equatorial; Br8 on C7 axial; S12 on C11 axial | 0.064

COC(=O)[C@@H]1C[C@H](Br)CC[C@@H]1S

1: C1-O2-C3-O4 0°; O2-C3-C5-C6 -38°; C10-C11-S12-H25 165°; C3 on C5 equatorial; Br8 on C7 equatorial; S12 on C11 axial | 0.000
2: C1-O2-C3-O4 3°; O2-C3-C5-C6 -179°; C10-C11-S12-H25 -65°; C3 on C5 equatorial; Br8 on C7 equatorial; S12 on C11 axial | 0.011
3: C1-O2-C3-O4 -2°; O2-C3-C5-C6 2°; C10-C11-S12-H25 -58°; C3 on C5 equatorial; Br8 on C7 equatorial; S12 on C11 axial | 0.037
4: C1-O2-C3-O4 -4°; O2-C3-C5-C6 -58°; C10-C11-S12-H25 -62°; C3 on C5 axial; Br8 on C7 axial; S12 on C11 equatorial | 0.039
5: C1-O2-C3-O4 3°; O2-C3-C5-C6 -178°; C10-C11-S12-H25 74°; C3 on C5 equatorial; Br8 on C7 equatorial; S12 on C11 axial | 0.045

COC(=O)[C@@H]1C[C@H](Br)CC[C@H]1S

1: C1-O2-C3-O4 -5°; O2-C3-C5-C6 -52°; C10-C11-S12-H25 -169°; C3 on C5 axial; Br8 on C7 axial; S12 on C11 axial | 0.000
2: C1-O2-C3-O4 -5°; O2-C3-C5-C6 -51°; C10-C11-S12-H25 -60°; C3 on C5 axial; Br8 on C7 axial; S12 on C11 axial | 0.002
3: C1-O2-C3-O4 4°; O2-C3-C5-C6 127°; C10-C11-S12-H25 -171°; C3 on C5 axial; Br8 on C7 axial; S12 on C11 axial | 0.059

COC(=O)[C@@H]1C[C@@H](C2CC2)CC[C@@H]1[N+](=O)[O-]

1: C1-O2-C3-O4 1°; O2-C3-C5-C6 -74°; C6-C7-C8-C9 -155°; C12-C13-N14-O15 -153°; C3 on C5 axial; C8 on C7 equatorial; N14 on C13 equatorial | 0.000
2: C1-O2-C3-O4 -1°; O2-C3-C5-C6 150°; C6-C7-C8-C9 -151°; C12-C13-N14-O15 -176°; C3 on C5 axial; C8 on C7 equatorial; N14 on C13 equatorial | 0.018
3: C1-O2-C3-O4 6°; O2-C3-C5-C6 -142°; C6-C7-C8-C9 -84°; C12-C13-N14-O15 144°; C3 on C5 axial; C8 on C7 equatorial; N14 on C13 equatorial | 0.021
4: C1-O2-C3-O4 1°; O2-C3-C5-C6 -73°; C6-C7-C8-C9 152°; C12-C13-N14-O15 30°; C3 on C5 axial; C8 on C7 equatorial; N14 on C13 equatorial | 0.077
5: C1-O2-C3-O4 0°; O2-C3-C5-C6 -71°; C6-C7-C8-C9 41°; C12-C13-N14-O15 31°; C3 on C5 axial; C8 on C7 equatorial; N14 on C13 equatorial | 0.081

COC(=O)[C@@H]1C[C@@H](Cl)CC[C@@H]1C(C)=O

1: C1-O2-C3-O4 0°; O2-C3-C5-C6 -38°; C10-C11-C12-C13 -169°; C3 on C5 axial; Cl8 on C7 equatorial; C12 on C11 equatorial | 0.000
2: C1-O2-C3-O4 7°; O2-C3-C5-C6 -160°; C10-C11-C12-C13 166°; C3 on C5 axial; Cl8 on C7 equatorial; C12 on C11 equatorial | 0.016
3: C1-O2-C3-O4 -5°; O2-C3-C5-C6 104°; C10-C11-C12-C13 42°; C3 on C5 axial; Cl8 on C7 equatorial; C12 on C11 equatorial | 0.030
4: C1-O2-C3-O4 -1°; O2-C3-C5-C6 40°; C10-C11-C12-C13 172°; C3 on C5 axial; Cl8 on C7 equatorial; C12 on C11 equatorial | 0.037
5: C1-O2-C3-O4 3°; O2-C3-C5-C6 -84°; C10-C11-C12-C13 50° | 0.187

COC(=O)[C@@H]1C[C@@H](Cl)CC[C@H]1C(C)=O

1: C1-O2-C3-O4 1°; O2-C3-C5-C6 -67°; C10-C11-C12-C13 -94°; C3 on C5 equatorial; Cl8 on C7 axial; C12 on C11 equatorial | 0.000
2: C1-O2-C3-O4 -2°; O2-C3-C5-C6 111°; C10-C11-C12-C13 -88°; C3 on C5 equatorial; Cl8 on C7 axial; C12 on C11 equatorial | 0.076
3: C1-O2-C3-O4 6°; O2-C3-C5-C6 -152°; C10-C11-C12-C13 51°; C3 on C5 equatorial; Cl8 on C7 axial; C12 on C11 equatorial | 0.084
4: C1-O2-C3-O4 0°; O2-C3-C5-C6 -120°; C10-C11-C12-C13 82°; C3 on C5 equatorial; Cl8 on C7 axial; C12 on C11 equatorial | 0.117
5: C1-O2-C3-O4 0°; O2-C3-C5-C6 139°; C10-C11-C12-C13 86°; C3 on C5 equatorial; Cl8 on C7 axial; C12 on C11 equatorial | 0.129